# Proton affinities (calculated, gas phase, 298.15 K, ±0.02 eV)

## NCCOC(=S)COC(F)(F)F

ion formed	atom	proton affinity (eV)
[NH3+]CCOC(=S)COC(F)(F)F	N	9.450
NCCOC(=[SH+])COC(F)(F)F	S	8.760

## NCCOC(=S)COc1ccccc1

ion formed	atom	proton affinity (eV)
[NH3+]CCOC(=S)COc1ccccc1	N	9.871
NCCOC(=[SH+])COc1ccccc1	S	9.113